Calculated positions (Å) and forces (eV/Å, ±0.009), distorted molecules. Atoms in the order of the SMILES, hydrogens last

C/N=C(\CS)[N+](=O)[O-]

Energy above the relaxed shape: 0.25 eV

| atom | x (Å) | y (Å) | z (Å) | Fx (eV/Å) | Fy (eV/Å) | Fz (eV/Å) |
| --- | --- | --- | --- | --- | --- | --- |
| C1 | -0.81 | -1.40 | -1.38 | 1.33 | -0.15 | -0.02 |
| N2 | -0.80 | -1.07 | 0.01 | 1.09 | 3.13 | 1.87 |
| C3 | -0.27 | 0.05 | 0.42 | -1.83 | -2.91 | -0.28 |
| C4 | 0.43 | 1.17 | -0.28 | -0.45 | -1.05 | -1.21 |
| S5 | 2.18 | 0.83 | -0.49 | 0.54 | 0.06 | 1.21 |
| N6 | -0.37 | 0.24 | 1.93 | -0.11 | -0.20 | -0.07 |
| O7 | 0.49 | 1.02 | 2.36 | -0.49 | -0.35 | 0.39 |
| O8 | -1.23 | -0.35 | 2.59 | 1.08 | 0.73 | -0.79 |
| H9 | -0.24 | -0.70 | -2.01 | -0.34 | -0.16 | -0.07 |
| H10 | -0.33 | -2.38 | -1.43 | -0.26 | 0.06 | -0.36 |
| H11 | -1.84 | -1.48 | -1.65 | -0.53 | -0.13 | -0.49 |
| H12 | 0.27 | 2.08 | 0.23 | -0.12 | 0.87 | 0.33 |
| H13 | 0.02 | 1.22 | -1.31 | 0.19 | 0.14 | 0.65 |
| H14 | 2.45 | 0.87 | 0.87 | -0.10 | -0.05 | -1.14 |

O=[N+]([O-])NC/C=C\CC(F)(F)F

Energy above the relaxed shape: 1.82 eV

| atom | x (Å) | y (Å) | z (Å) | Fx (eV/Å) | Fy (eV/Å) | Fz (eV/Å) |
| --- | --- | --- | --- | --- | --- | --- |
| O1 | 1.56 | 1.19 | 1.37 | 0.94 | -5.59 | 2.61 |
| N2 | 1.82 | -0.23 | 2.02 | -0.13 | 3.06 | -1.22 |
| O3 | 2.88 | -0.65 | 2.45 | -1.35 | 1.28 | -0.80 |
| N4 | 0.72 | -1.06 | 2.18 | 0.64 | 1.27 | -0.60 |
| C5 | -0.35 | -0.89 | 1.19 | -0.21 | 0.08 | -0.06 |
| C6 | 0.08 | -1.24 | -0.20 | 0.06 | -0.01 | -0.03 |
| C7 | 0.17 | -0.39 | -1.23 | -0.02 | 0.02 | 0.06 |
| C8 | -0.12 | 1.08 | -1.19 | -0.12 | 0.06 | -0.03 |
| C9 | -1.51 | 1.39 | -1.70 | 0.10 | -0.04 | 0.01 |
| F10 | -1.73 | 2.71 | -1.70 | -0.01 | 0.00 | -0.02 |
| F11 | -1.69 | 0.95 | -2.95 | -0.04 | 0.00 | -0.04 |
| F12 | -2.45 | 0.83 | -0.94 | -0.03 | -0.01 | 0.01 |
| H13 | 1.08 | -1.99 | 2.31 | 0.08 | -0.07 | 0.06 |
| H14 | -0.72 | 0.13 | 1.27 | 0.06 | 0.04 | 0.01 |
| H15 | -1.14 | -1.56 | 1.52 | 0.00 | -0.03 | 0.02 |
| H16 | 0.33 | -2.28 | -0.37 | -0.01 | -0.01 | 0.00 |
| H17 | 0.48 | -0.78 | -2.19 | -0.01 | -0.01 | 0.01 |
| H18 | 0.58 | 1.63 | -1.81 | 0.01 | -0.01 | 0.01 |
| H19 | -0.05 | 1.48 | -0.18 | 0.04 | -0.03 | -0.01 |

O=C[C@H]1N[C@@H]1S

Energy above the relaxed shape: 1.88 eV

| atom | x (Å) | y (Å) | z (Å) | Fx (eV/Å) | Fy (eV/Å) | Fz (eV/Å) |
| --- | --- | --- | --- | --- | --- | --- |
| O1 | -0.22 | 0.37 | 2.26 | 0.32 | 0.92 | 0.13 |
| C2 | -0.90 | -0.10 | 1.39 | 0.49 | -1.00 | -0.95 |
| C3 | -0.66 | 0.23 | -0.12 | -9.60 | -3.12 | 4.42 |
| N4 | -0.05 | 1.39 | -0.33 | 3.20 | 4.27 | 1.66 |
| C5 | 0.58 | 0.02 | -0.53 | 6.45 | 0.52 | 4.32 |
| S6 | 1.19 | -0.16 | -2.00 | 1.76 | -2.71 | -5.51 |
| H7 | -1.58 | -0.90 | 1.66 | -0.72 | -0.28 | -0.20 |
| H8 | -1.54 | -0.04 | -0.69 | -0.12 | -0.05 | -0.47 |
| H9 | 0.24 | 1.73 | 0.69 | -0.34 | -0.69 | -2.68 |
| H10 | 1.36 | -0.22 | 0.26 | -1.31 | 0.24 | -0.58 |
| H11 | 1.30 | -1.59 | -1.97 | -0.13 | 1.89 | -0.13 |

COC(=O)[C@H]1O[C@@H]1c1ccco1

Energy above the relaxed shape: 2.60 eV

| atom | x (Å) | y (Å) | z (Å) | Fx (eV/Å) | Fy (eV/Å) | Fz (eV/Å) |
| --- | --- | --- | --- | --- | --- | --- |
| C1 | -1.31 | 3.75 | -1.26 | 0.16 | 0.00 | -0.07 |
| O2 | -1.35 | 2.34 | -1.01 | 0.19 | -0.91 | 0.08 |
| C3 | -0.20 | 1.71 | -1.23 | 1.36 | 3.55 | -0.83 |
| O4 | 0.81 | 2.24 | -1.63 | 0.79 | 1.79 | -0.79 |
| C5 | -0.03 | 0.36 | -0.96 | -13.31 | -2.65 | 2.03 |
| O6 | 0.50 | -0.62 | -1.66 | 2.91 | -1.31 | -2.68 |
| C7 | 0.84 | -0.41 | -0.29 | 4.49 | -1.69 | 2.61 |
| C8 | 0.68 | -1.54 | 0.63 | -0.59 | 0.34 | 0.11 |
| C9 | 1.53 | -2.08 | 1.54 | 0.00 | 0.01 | -0.02 |
| C10 | 0.82 | -3.17 | 2.14 | 0.03 | 0.00 | 0.00 |
| C11 | -0.40 | -3.20 | 1.54 | 0.01 | 0.10 | -0.09 |
| O12 | -0.50 | -2.20 | 0.62 | 0.01 | -0.05 | 0.05 |
| H13 | -0.56 | 4.23 | -0.64 | 0.00 | -0.01 | 0.00 |
| H14 | -2.30 | 4.12 | -1.02 | -0.01 | -0.05 | 0.01 |
| H15 | -1.07 | 3.93 | -2.31 | 0.00 | 0.00 | 0.01 |
| H16 | -1.32 | -0.11 | -0.68 | 3.06 | 1.58 | -0.45 |
| H17 | 1.73 | 0.19 | -0.15 | 0.86 | -0.72 | 0.02 |
| H18 | 2.53 | -1.76 | 1.75 | 0.03 | 0.01 | 0.00 |
| H19 | 1.17 | -3.85 | 2.90 | 0.01 | 0.02 | -0.01 |
| H20 | -1.26 | -3.83 | 1.65 | 0.00 | -0.01 | -0.01 |

C#CCC(=O)CC(C)(C)C

Energy above the relaxed shape: 0.18 eV

| atom | x (Å) | y (Å) | z (Å) | Fx (eV/Å) | Fy (eV/Å) | Fz (eV/Å) |
| --- | --- | --- | --- | --- | --- | --- |
| C1 | -2.19 | -3.27 | 0.87 | -0.25 | -2.99 | -1.15 |
| C2 | -2.10 | -2.15 | 1.31 | 0.01 | 0.05 | 0.01 |
| C3 | -1.96 | -0.79 | 1.84 | 0.02 | -0.01 | 0.00 |
| C4 | -0.70 | -0.06 | 1.37 | 0.03 | 0.05 | 0.05 |
| O5 | -0.07 | 0.60 | 2.17 | -0.03 | -0.03 | -0.04 |
| C6 | -0.37 | -0.18 | -0.10 | 0.00 | -0.02 | 0.02 |
| C7 | 0.80 | 0.65 | -0.64 | 0.03 | -0.02 | 0.01 |
| C8 | 2.11 | 0.24 | 0.01 | 0.00 | 0.01 | -0.02 |
| C9 | 0.55 | 2.15 | -0.44 | -0.01 | 0.01 | -0.02 |
| C10 | 0.88 | 0.37 | -2.14 | -0.01 | -0.01 | -0.02 |
| H11 | -2.28 | -4.35 | 0.45 | 0.24 | 2.94 | 1.13 |
| H12 | -1.94 | -0.80 | 2.93 | 0.00 | 0.00 | 0.01 |
| H13 | -2.81 | -0.19 | 1.52 | -0.02 | 0.01 | -0.01 |
| H14 | -0.19 | -1.24 | -0.29 | 0.00 | 0.01 | 0.00 |
| H15 | -1.29 | 0.06 | -0.65 | 0.00 | 0.00 | -0.01 |
| H16 | 2.29 | -0.83 | -0.12 | 0.00 | 0.00 | 0.00 |
| H17 | 2.94 | 0.78 | -0.45 | -0.02 | 0.00 | 0.01 |
| H18 | 2.11 | 0.46 | 1.08 | 0.00 | 0.00 | 0.00 |
| H19 | 0.51 | 2.40 | 0.62 | 0.00 | 0.00 | 0.01 |
| H20 | -0.39 | 2.45 | -0.90 | 0.01 | 0.00 | 0.00 |
| H21 | 1.35 | 2.72 | -0.90 | 0.00 | 0.00 | 0.00 |
| H22 | -0.04 | 0.65 | -2.65 | 0.01 | 0.00 | 0.00 |
| H23 | 1.70 | 0.93 | -2.59 | 0.00 | 0.00 | 0.00 |
| H24 | 1.06 | -0.69 | -2.33 | 0.00 | 0.01 | 0.01 |

COC1=C[C@H]([N+](=O)[O-])C1

Energy above the relaxed shape: 9.13 eV

| atom | x (Å) | y (Å) | z (Å) | Fx (eV/Å) | Fy (eV/Å) | Fz (eV/Å) |
| --- | --- | --- | --- | --- | --- | --- |
| C1 | 1.75 | -0.15 | -2.09 | 3.26 | -0.78 | -4.14 |
| O2 | 0.98 | 0.76 | -1.52 | -2.21 | 2.11 | 4.43 |
| C3 | 0.49 | 0.48 | -0.21 | -1.16 | 3.01 | -3.38 |
| C4 | 0.35 | -0.59 | 0.55 | 3.88 | -4.62 | -2.77 |
| C5 | -0.43 | 0.04 | 1.52 | -8.13 | 1.64 | -33.23 |
| N6 | -1.86 | -0.77 | 1.53 | -5.41 | 2.27 | 1.34 |
| O7 | -2.48 | -0.96 | 0.47 | 2.07 | -0.40 | 0.53 |
| O8 | -2.62 | -0.73 | 2.63 | 3.64 | -0.40 | -2.37 |
| C9 | -0.56 | 1.50 | 0.53 | -1.30 | -16.27 | -7.00 |
| H10 | 2.27 | 0.30 | -3.06 | -1.39 | -0.80 | 2.07 |
| H11 | 1.22 | -1.01 | -2.39 | -1.22 | -1.21 | -0.77 |
| H12 | 2.56 | -0.58 | -1.55 | 0.86 | 0.23 | 1.32 |
| H13 | 0.74 | -1.74 | 0.34 | -1.11 | 3.38 | 1.03 |
| H14 | -0.35 | -0.01 | 2.26 | 4.71 | -0.92 | 35.03 |
| H15 | -1.47 | 1.41 | 0.11 | -3.11 | 0.74 | -1.32 |
| H16 | -0.18 | 2.05 | 1.06 | 6.63 | 12.03 | 9.21 |